Torsional energies, computed (gas phase, the rest relaxed at each angle, atoms numbered as in the SMILES, hydrogens last, ±0.1 kcal/mol)

FC(F)(F)c1ccc(-c2cnc[nH]2)cc1

F1-C2-C5-C6 angle (degrees): relative energy (kcal/mol)
- 0: 0.0
- 15: 0.0
- 30: 0.0
- 45: 0.0
- 60: 0.0
- 75: 0.0
- 90: 0.0
- 105: 0.0
- 120: 0.0
- 135: 0.0
- 150: 0.0
- 165: 0.0
- 180: 0.0
- 195: 0.0
- 210: 0.0
- 225: 0.0
- 240: 0.0
- 255: 0.0
- 270: 0.0
- 285: 0.0
- 300: 0.0
- 315: 0.0
- 330: 0.0
- 345: 0.0

CCc1cccc(CCl)c1

C1-C2-C3-C4 angle (degrees): relative energy (kcal/mol)
- 0: 0.8
- 15: 0.9
- 30: 0.9
- 45: 0.7
- 60: 0.3
- 75: 0.1
- 90: 0.0
- 105: 0.1
- 120: 0.3
- 135: 0.7
- 150: 0.9
- 165: 0.8
- 180: 0.8
- 195: 0.8
- 210: 0.9
- 225: 0.7
- 240: 0.3
- 255: 0.1
- 270: 0.0
- 285: 0.1
- 300: 0.3
- 315: 0.7
- 330: 0.9
- 345: 0.9

C=Cc1cccc(C=C)c1

C6-C7-C8-C9 angle (degrees): relative energy (kcal/mol)
- 0: 0.1
- 15: 0.1
- 30: 0.3
- 45: 1.0
- 60: 2.1
- 75: 3.1
- 90: 3.6
- 105: 3.1
- 120: 2.1
- 135: 1.0
- 150: 0.3
- 165: 0.0
- 180: 0.0
- 195: 0.0
- 210: 0.3
- 225: 1.0
- 240: 2.1
- 255: 3.1
- 270: 3.6
- 285: 3.1
- 300: 2.1
- 315: 1.0
- 330: 0.3
- 345: 0.1

NC(=O)C[SiH3]

N1-C2-C4-Si5 angle (degrees): relative energy (kcal/mol)
- 0: 3.1
- 15: 2.4
- 30: 1.6
- 45: 0.8
- 60: 0.4
- 75: 0.1
- 90: 0.0
- 105: 0.0
- 120: 0.1
- 135: 0.1
- 150: 0.2
- 165: 0.3
- 180: 0.3
- 195: 0.3
- 210: 0.2
- 225: 0.1
- 240: 0.1
- 255: 0.0
- 270: 0.0
- 285: 0.1
- 300: 0.4
- 315: 0.8
- 330: 1.6
- 345: 2.4

O/C=C/CCl

C2-C3-C4-Cl5 angle (degrees): relative energy (kcal/mol)
- 0: 1.7
- 15: 1.9
- 30: 2.4
- 45: 2.9
- 60: 2.7
- 75: 1.8
- 90: 0.7
- 105: 0.0
- 120: 0.0
- 135: 0.7
- 150: 1.8
- 165: 3.2
- 180: 3.9
- 195: 3.2
- 210: 1.8
- 225: 0.7
- 240: 0.0
- 255: 0.0
- 270: 0.7
- 285: 1.8
- 300: 2.7
- 315: 2.9
- 330: 2.4
- 345: 1.9